## Computed reaction thermochemistry (gas phase, 298.15 K, ±0.8 kcal/mol)

reaction	ΔH (kcal/mol)	ΔG (kcal/mol)	log10 K
COC(=O)C1CCCC(CO)O1 + C (methane) ⇌ CC1CCCC(CO)O1 + COC=O (methyl formate)	4.2	2.3	-1.7
COC(=O)C1CCCC(CO)O1 ⇌ COC(=O)C1CCCC(C=O)O1 + [H][H] (hydrogen)	20.4	11.5	-8.4
CCC=CC(=O)CC=O + BrBr (bromine) ⇌ CCC(Br)C(Br)C(=O)CC=O	-25.0	-13.2	9.7
CCC=CC(=O)CC=O + C=CC=C (1,3-butadiene) ⇌ CCC1CC=CCC1C(=O)CC=O	-36.0	-21.1	15.5
NCCC(=S)OCCc1ccccc1 + ClCl (chlorine) ⇌ NCCC(=S)OCCc1cccc(Cl)c1 + Cl (hydrogen chloride)	-29.2	-28.3	20.7
NCCC(=S)OCCc1ccccc1 + C (methane) ⇌ CCCN + S=COCCc1ccccc1	10.6	7.7	-5.6
CC(=O)CCN=O + CN (methylamine) ⇌ CN=C(C)CCN=O + O (water)	0.5	1.1	-0.8
CC(=O)CCN=O + ClCl (chlorine) ⇌ O=NCCC(=O)CCl + Cl (hydrogen chloride)	-25.1	-24.4	17.9
COc1ccc2ccc(CO)cc2n1 + O[N+](=O)[O-] (nitric acid) ⇌ COc1ccc2c([N+](=O)[O-])cc(CO)cc2n1 + O (water)	-26.9	-25.5	18.7
COc1ccc2ccc(CO)cc2n1 + ClCl (chlorine) ⇌ OCc1ccc2ccc(OCCl)nc2c1 + Cl (hydrogen chloride)	-29.2	-28.5	20.9
OCCC=Cc1cccc(CO)c1 + ClCl (chlorine) ⇌ OCCC=Cc1cc(Cl)cc(CO)c1 + Cl (hydrogen chloride)	-29.3	-28.6	21.0
OCCC=Cc1cccc(CO)c1 + C (methane) ⇌ C=Cc1cccc(CO)c1 + CCCO (1-propanol)	6.3	3.8	-2.8
COC(=O)c1cccc2nccnc12 + ClCl (chlorine) ⇌ O=C(OCCl)c1cccc2nccnc12 + Cl (hydrogen chloride)	-28.2	-27.3	20.0
COC(=O)c1cccc2nccnc12 + ClCl (chlorine) ⇌ COC(=O)c1cc(Cl)cc2nccnc12 + Cl (hydrogen chloride)	-28.4	-27.9	20.5
COc1ccc(N(O)C(=O)O)cc1 + ClCl (chlorine) ⇌ COc1ccc(N(O)C(=O)O)cc1Cl + Cl (hydrogen chloride)	-27.3	-26.7	19.6
COc1ccc(N(O)C(=O)O)cc1 + O[N+](=O)[O-] (nitric acid) ⇌ COc1ccc(N(O)C(=O)O)c([N+](=O)[O-])c1 + O (water)	-26.1	-24.6	18.1